Binding of pairs of molecules (computed, gas phase, best geometry found, against the relaxed molecules far apart, from a machine-learned potential, ±0.4 kJ/mol)

| pair | binding energy (kJ/mol) | closest contact |
| --- | --- | --- |
| CC=C=C[SiH3] with chloromethane, CCl | 13.5 | H···H 2.56 Å |
| CP(C)CCN with acetonitrile, CC#N | 23.2 | H···N 2.60 Å |
| hydrogen bromide, Br with chlorine, ClCl | 7.0 | Br···Cl 3.37 Å |
| ethane, CC with fluorobenzene, Fc1ccccc1 | 9.6 | H···F 2.95 Å |
| [SiH3][C@@H](Br)CBr with acetylene, C#C | 15.4 | H···C 2.86 Å |
| C=C[C@@H](C)CN with hydrogen chloride, Cl | 38.3 | N···H 1.64 Å |
| O=C(O)CN[SiH3] with pyridine, c1ccncc1 | 25.4 | O···H 2.48 Å |
| NC/C=C/Cl with acetic acid, CC(=O)O | 49.0 | N···H 1.76 Å |
| water, O with ethylene oxide, C1CO1 | 26.7 | H···O 1.91 Å |
| dimethyl sulfide, CSC with acetaldehyde, CC=O | 21.2 | H···O 2.51 Å |
| S[C@@H]1CCCO1 with acetaldehyde, CC=O | 22.8 | H···O 2.28 Å |
| water, O with trimethylamine, CN(C)C | 31.8 | H···N 1.90 Å |